**Geometry, calculated (isolated molecules, Å, at the energy minimum)**

23
C9H10N2OS
N 2.769 0.126 2.116
C 0.231 -0.655 1.192
H -1.231 2.980 -2.353
C 1.341 -1.482 1.040
C 0.422 0.570 1.821
H -1.403 -2.037 1.172
H -1.871 -0.336 0.945
H 1.249 -2.447 0.559
C -1.107 -1.345 -0.784
S -1.071 -2.853 -1.420
C -1.227 1.097 -1.380
H 1.865 1.856 2.755
C -1.017 1.947 -2.605
C 1.697 0.907 2.262
H -0.401 1.256 1.952
C -1.133 -1.095 0.701
H -0.909 -0.525 -2.598
O -1.528 1.544 -0.299
H 3.447 -1.679 1.402
H -1.670 1.624 -3.414
C 2.573 -1.050 1.513
H 0.014 1.860 -2.944
N -1.038 -0.263 -1.633

Structure: CC(=O)NC(=S)Cc1ccncc1

25
C11H10N2O2
N 4.189 -2.191 -1.503
C -1.894 -1.064 0.220
H -2.527 -1.879 -0.098
H -0.512 -1.215 -1.408
C -0.782 -0.693 -0.501
C 2.690 0.791 -2.523
O -3.334 -0.828 2.033
O 2.893 1.974 -2.648
C -0.313 1.034 1.112
C 3.608 -0.247 -3.154
C 0.025 0.368 -0.062
N 1.572 0.228 -1.894
H 3.097 -0.659 -4.025
H -3.916 0.873 3.071
C -3.696 -0.181 3.241
C -1.434 0.669 1.851
C 3.924 -1.340 -2.239
H 4.520 0.245 -3.481
C -2.226 -0.384 1.401
C 1.200 0.789 -0.802
H 0.307 1.851 1.457
H 1.777 1.617 -0.383
H -1.673 1.203 2.757
H -4.589 -0.686 3.592
H -2.906 -0.275 3.987

Structure: COc1ccc(/C=N/C(=O)CC#N)cc1

28
C10H13F3OSi
C -0.600 2.375 -0.097
C -2.340 -0.032 0.694
O -1.545 0.243 -2.509
H -1.405 2.737 -0.737
F -0.426 0.173 -4.433
H -0.127 -2.119 1.282
H -0.464 -1.314 -1.646
H -3.134 0.304 0.026
H -2.401 -1.119 0.763
C 0.710 -1.475 1.522
C -0.452 -0.223 -1.679
C -1.529 -0.197 -3.770
H 1.852 1.686 1.109
C 2.843 -1.183 2.600
C 1.816 0.651 1.425
C 0.716 -0.144 1.082
H -2.528 0.379 1.685
H 1.732 -3.020 2.605
C 1.759 -1.992 2.273
H 0.344 2.702 -0.535
H -0.703 2.850 0.879
H 3.709 0.773 2.430
F -2.577 0.305 -4.401
H 3.660 -1.582 3.185
C 2.871 0.140 2.175
H 0.496 0.092 -2.120
Si -0.686 0.522 0.044
F -1.592 -1.532 -3.853

Structure: C[Si](C)(COC(F)(F)F)c1ccccc1

18
C7H10O
H 1.330 1.364 1.276
C 1.110 0.379 0.859
H -2.263 0.578 -1.688
H 2.803 -1.784 0.616
H -3.378 0.136 0.838
C 2.868 -1.067 -0.192
C -1.204 1.330 0.089
C -0.274 0.384 0.304
C 2.116 0.032 -0.201
H -1.464 -1.479 0.384
H 2.198 0.730 -1.027
C -1.091 -0.733 -0.318
H -1.254 2.390 0.301
C -2.143 0.383 -0.625
H 1.179 -0.352 1.669
H 3.568 -1.274 -0.988
H -0.651 -1.237 -1.179
O -3.447 0.218 -0.116

Structure: C=CCC1=C[C@H](O)C1

13
C5H4ClNO2
C -0.897 2.263 -1.023
C 0.475 -1.895 0.817
N 2.201 -3.331 2.100
H 1.554 -0.068 0.895
H -0.684 3.285 -0.740
O -1.405 -0.295 -0.570
C 1.434 -2.682 1.523
O 0.001 1.454 -0.300
C -0.373 0.159 -0.160
Cl -0.622 2.114 -2.767
C 0.667 -0.594 0.576
H -1.922 1.974 -0.826
H -0.428 -2.383 0.475

Structure: N#C/C=C/C(=O)OCCl

13
C5H4ClNO2
C 0.189 0.073 -0.005
C -1.919 -0.704 1.036
C 2.279 0.389 -0.997
O -0.101 1.221 -0.193
C -0.674 -0.955 0.614
H -0.262 -1.947 0.714
H -2.502 -1.500 1.476
O 1.388 -0.476 -0.335
C -2.582 0.560 0.960
H 3.268 -0.026 -0.863
Cl 1.940 0.434 -2.737
H 2.188 1.401 -0.620
N -3.214 1.530 0.951

Structure: N#C/C=C\C(=O)OCCl